Conformers (computed, gas phase, atoms numbered as in the SMILES, hydrogens last, machine-learned potential, ±0.004 eV)

**C=C/C=C(/C(=O)C(C)C)c1ccc([N+](=O)[O-])cc1**

| conformer | shape | energy above the lowest (eV) |
| --- | --- | --- |
| 1 | C1-C2-C3-C4 -178°; C3-C4-C5-O6 179°; C4-C5-C7-C8 -158°; C3-C4-C10-C11 -124°; C12-C13-N14-O15 -1° | 0.000 |
| 2 | C1-C2-C3-C4 -177°; C3-C4-C5-O6 176°; C4-C5-C7-C8 -78°; C3-C4-C10-C11 58°; C12-C13-N14-O15 178° | 0.002 |
| 3 | C1-C2-C3-C4 178°; C3-C4-C5-O6 -19°; C4-C5-C7-C8 165°; C3-C4-C10-C11 117°; C12-C13-N14-O15 1° | 0.004 |

**C=C/C=C(/C(=O)C(F)(F)F)[S@](C)=O**

| conformer | shape | energy above the lowest (eV) |
| --- | --- | --- |
| 1 | C1-C2-C3-C4 -178°; C3-C4-C5-O6 -175°; C4-C5-C7-F8 -63°; C3-C4-S11-C12 107° | 0.000 |
| 2 | C1-C2-C3-C4 -176°; C3-C4-C5-O6 -9°; C4-C5-C7-F8 -62°; C3-C4-S11-C12 86° | 0.121 |
| 3 | C1-C2-C3-C4 174°; C3-C4-C5-O6 -32°; C4-C5-C7-F8 -18°; C3-C4-S11-C12 -85° | 0.258 |

**C=C/C=C(\C(=O)C(F)(F)F)[S@](C)=O**

| conformer | shape | energy above the lowest (eV) |
| --- | --- | --- |
| 1 | C1-C2-C3-C4 -180°; C3-C4-C5-O6 -177°; C4-C5-C7-F8 54°; C3-C4-S11-C12 109° | 0.000 |
| 2 | C1-C2-C3-C4 -180°; C3-C4-C5-O6 -33°; C4-C5-C7-F8 -51°; C3-C4-S11-C12 108° | 0.015 |
| 3 | C1-C2-C3-C4 178°; C3-C4-C5-O6 -110°; C4-C5-C7-F8 175°; C3-C4-S11-C12 107° | 0.103 |
| 4 | C1-C2-C3-C4 41°; C3-C4-C5-O6 -139°; C4-C5-C7-F8 4°; C3-C4-S11-C12 104° | 0.167 |

**C=C/C=C(\C(=O)C(F)(F)F)[Si](C)(C)C**

| conformer | shape | energy above the lowest (eV) |
| --- | --- | --- |
| 1 | C1-C2-C3-C4 180°; C3-C4-C5-O6 -128°; C4-C5-C7-F8 -113°; C3-C4-Si11-C12 -17° | 0.000 |
| 2 | C1-C2-C3-C4 -180°; C3-C4-C5-O6 -108°; C4-C5-C7-F8 143°; C3-C4-Si11-C12 -13° | 0.008 |
| 3 | C1-C2-C3-C4 39°; C3-C4-C5-O6 -123°; C4-C5-C7-F8 -135°; C3-C4-Si11-C12 -14° | 0.077 |
| 4 | C1-C2-C3-C4 -43°; C3-C4-C5-O6 -70°; C4-C5-C7-F8 -155°; C3-C4-Si11-C12 -104° | 0.154 |

**C=C/C=C(\C(=O)C(F)(F)F)c1ccc(Cl)cc1**

| conformer | shape | energy above the lowest (eV) |
| --- | --- | --- |
| 1 | C1-C2-C3-C4 180°; C3-C4-C5-O6 -42°; C4-C5-C7-F8 -146°; C3-C4-C11-C12 -42° | 0.000 |
| 2 | C1-C2-C3-C4 -180°; C3-C4-C5-O6 -71°; C4-C5-C7-F8 42°; C3-C4-C11-C12 147° | 0.039 |
| 3 | C1-C2-C3-C4 -41°; C3-C4-C5-O6 126°; C4-C5-C7-F8 10°; C3-C4-C11-C12 -30° | 0.164 |

**C=C/C=C(\C(=O)C(F)F)C(F)F**

| conformer | shape | energy above the lowest (eV) |
| --- | --- | --- |
| 1 | C1-C2-C3-C4 180°; C3-C4-C5-O6 -24°; C4-C5-C7-F8 -156°; C3-C4-C10-F11 138° | 0.000 |
| 2 | C1-C2-C3-C4 -179°; C3-C4-C5-O6 -31°; C4-C5-C7-F8 -71°; C3-C4-C10-F11 -112° | 0.028 |
| 3 | C1-C2-C3-C4 179°; C3-C4-C5-O6 36°; C4-C5-C7-F8 -66°; C3-C4-C10-F11 -126° | 0.088 |
| 4 | C1-C2-C3-C4 180°; C3-C4-C5-O6 -109°; C4-C5-C7-F8 -167°; C3-C4-C10-F11 -128° | 0.121 |
| 5 | C1-C2-C3-C4 -48°; C3-C4-C5-O6 136°; C4-C5-C7-F8 -20°; C3-C4-C10-F11 118° | 0.182 |